Heats of reaction (calculated, gas phase, 298.15 K, from a machine-learned potential, ±3 kJ/mol):

| reaction | type | heat of reaction (kJ/mol) | ΔG (kJ/mol) |
| --- | --- | --- | --- |
| C=C(C=CCl)c1ccc(N)cc1 + ClCl → C=C(C=CCl)c1ccc(N)cc1Cl + Cl | chlorination of the aromatic ring | -123 | -120 |
| C=C(C=CCl)c1ccc(N)cc1 + ClCl → C=C(C=CCl)c1ccc(N)c(Cl)c1 + Cl | chlorination of the aromatic ring | -127 | -124 |
| C=C(C=CCl)c1ccc(N)cc1 + Br → Nc1ccc(C(C=CCl)CBr)cc1 | addition of hydrogen bromide to the C=C bond | -48 | -2 |
| C=C(C=CCl)c1ccc(N)cc1 + C=C → Nc1ccc(C2=CC(Cl)CCC2)cc1 | Diels-Alder reaction with ethylene | -187 | -128 |
| C=C(C=CF)C(C)(C)C + Cl → C=C(C(Cl)CF)C(C)(C)C | addition of hydrogen chloride to the C=C bond | -47 | -1 |
| C=C(C=CF)C(C)(C)C + O → C=C(C(O)CF)C(C)(C)C | addition of water to the C=C bond | -34 | 15 |
| C=C(C=CF)C(C)(C)C + C=CC=C → C=C(C1CC=CCC1F)C(C)(C)C | Diels-Alder reaction with 1,3-butadiene | -168 | -104 |
| C=C(C=CF)C(C)(C)C + C → C=CC=CF + CC(C)(C)C | exchange of groups with methane | 2 | -1 |
| C=C(C=CF)CC#N + C=C → N#CCC1=CC(F)CCC1 | Diels-Alder reaction with ethylene | -185 | -127 |
| C=C(C=CF)CC#N + BrBr → N#CCC(Br)(C=CF)CBr | addition of bromine to the C=C bond | -93 | -44 |
| C=C(C=CF)CC#N + C → C=C(C)CC#N + C=CF | exchange of groups with methane | 23 | 14 |
| C=C(C=CF)CC#N + Cl → C=C(CC#N)CC(F)Cl | addition of hydrogen chloride to the C=C bond | -56 | -12 |
| C=C(C=CF)CN + BrBr → NCC(Br)(C=CF)CBr | addition of bromine to the C=C bond | -108 | -60 |
| C=C(C=CF)CN + Cl → NCC(C=CF)CCl | addition of hydrogen chloride to the C=C bond | -46 | -2 |
| C=C(C=CF)CN + Br → CC(Br)(C=CF)CN | addition of hydrogen bromide to the C=C bond | -67 | -21 |
| C=C(C=CF)CN + C → C=C(C)C=CF + CN | exchange of groups with methane | 15 | 7 |